## Geometry, calculated (isolated molecules, Å, at the energy minimum)

### OCC(=S)COC(F)(F)F, C4H5F3O2S

15
C4H5F3O2S
H -1.2857 1.6036 -1.8998
O 0.3602 -1.1129 0.3893
C -0.7301 0.8115 -1.4065
H -0.6411 -1.1137 -1.6253
C -0.8322 1.0073 0.0883
F 1.7948 -0.9132 2.0784
H 0.3226 0.9110 -1.6893
F 2.4126 -1.7357 0.1856
H -1.5582 -0.8088 0.9140
C 1.6246 -0.8465 0.7586
O -1.2716 -0.4207 -1.8350
S -1.1738 2.4316 0.7704
F 2.0174 0.3746 0.3791
H -0.3994 0.0377 1.9590
C -0.6400 -0.2258 0.9331

Rotational constants (GHz): 1.709, 0.770, 0.628

### OCCC(=S)CCF, C5H9FOS

17
C5H9FOS
O 0.2192 -1.5015 -1.4198
H 1.7639 -2.3792 -0.4730
C 1.4758 -0.4581 0.4280
H 0.3011 -2.2620 0.5103
H 0.1349 1.1093 -1.1205
C -1.7696 1.2470 -0.1627
H 2.0859 0.0643 -0.3119
H -2.1922 1.9390 -0.8876
H -2.1973 1.4140 0.8224
H -0.6703 -1.2086 -1.2033
C 0.9232 -1.7365 -0.2185
F -2.1439 -0.0424 -0.5620
C -0.2638 1.3379 -0.1330
H 2.0991 -0.7486 1.2721
S -0.1413 0.4165 2.4481
C 0.3728 0.4378 0.9081
H 0.0024 2.3712 0.1035

Rotational constants (GHz): 1.757, 1.558, 1.007